# Enthalpies of isomers, calculated (isolated molecules, 298.15 K)

## C11H11N3O3 (±0.03 eV)

isomer: enthalpy above the lowest of these (eV)
NC(=O)[C@H]1C(=O)NC(=O)[C@@H]1c1ccc(N)cc1: 0.000
COC(=O)c1nc2ccc(NC(C)=O)cc2[nH]1: 0.790
N#Cc1ccc([C@H](N)C(=O)NCC(=O)O)cc1: 1.075
CC(=O)CCOc1[nH]cc2nc(C=O)ncc12: 3.013

## C8H15N (±0.008 eV)

C=C[C@H]1CC[C@H](CN)C1: 0.000
C=C[C@H]1CC[C@@H](CN)C1: 0.003

## C7H8O4S (±0.01 eV)

C=C/C=C(\C(=O)C=O)S(C)(=O)=O: 0.000
C=C/C=C(/C(=O)C=O)S(C)(=O)=O: 0.018

## C13H16Cl2 (±0.011 eV)

ClC[C@@H]1CC[C@@H](c2ccc(Cl)cc2)CC1: 0.000
ClC[C@@H]1CC[C@H](c2ccc(Cl)cc2)CC1: 0.071

## C8H15NO2 (±0.009 eV)

CC(C)[C@H]1CO[C@H](C(N)=O)C1: 0.000
CC(C)[C@H]1CO[C@@H](C(N)=O)C1: 0.020

## C11H19NOSi (±0.01 eV)

CC(=O)N/C=C/C=C/C=C/[Si](C)(C)C: 0.000
CC(=O)N/C=C/C=C\C=C\[Si](C)(C)C: 0.026
CC(=O)N/C=C/C=C/C=C\[Si](C)(C)C: 0.055
CC(=O)N/C=C/C=C\C=C/[Si](C)(C)C: 0.108

## C5H7BN2O3S (±0.02 eV)

O=C(NB(O)O)Nc1cccs1: 0.000
OB(O)NC(=S)Nc1ccco1: 0.996
O=C(CB(O)O)Cc1ncns1: 1.654
OCSc1nccnc1B(O)O: 2.096
C[S@](=O)c1nccc(B(O)O)n1: 2.627

## C6H10N2O (±0.008 eV)

C#C/C(CN(C)C)=N\O: 0.000
C#C/C(CN(C)C)=N/O: 0.033